Computed isomers of C12H20F2O (gas phase, 298.15 K, machine-learned potential, ±0.2 kcal/mol):

| isomer | relative enthalpy (kcal/mol) |
| --- | --- |
| CCCC(=O)[C@@H]1CCCC[C@@H](C(F)F)C1 | 0.0 |
| CCCC(=O)[C@@H]1CCCC[C@H](C(F)F)C1 | 0.9 |